A distorted molecule, calculated positions (Å) and forces (eV/Å, ±0.009). Atoms in the order of the SMILES, hydrogens last

**COCSCCCO**

Energy above the relaxed shape: 3.082 eV

{"atoms": ["C", "O", "C", "S", "C", "C", "C", "O", "H", "H", "H", "H", "H", "H", "H", "H", "H", "H", "H", "H"],
 "positions": [[-2.568, 0.619, 1.187], [-1.277, 0.807, 1.966], [-0.535, 1.705, 1.282], [0.154, 1.132, -0.364], [1.451, -0.164, 0.302], [1.967, -0.744, -0.941], [1.149, -1.34, -1.816], [0.02, -2.125, -1.263], [-3.186, 1.62, 1.265], [-2.52, 0.161, 0.216], [-3.101, -0.254, 1.786], [-1.141, 2.574, 1.041], [0.253, 1.901, 1.964], [0.869, -0.778, 0.92], [2.008, 0.402, 0.792], [2.584, -1.708, -0.458], [2.723, -0.059, -1.339], [0.639, -0.596, -2.634], [1.554, -2.024, -2.607], [-0.654, -1.568, -0.961]],
 "forces": [[-1.403, -0.766, 4.103], [-3.35, -1.739, -1.788], [0.714, 0.364, -1.209], [0.206, -0.221, 1.36], [-7.075, -1.368, -4.856], [7.341, -1.178, 6.038], [-7.68, -2.121, -8.255], [2.92, -0.982, -0.793], [1.275, -2.091, -0.42], [0.839, 0.631, -0.666], [0.794, 2.145, -0.838], [0.271, 0.437, -0.104], [1.085, 0.763, 0.154], [-0.571, -1.167, 0.655], [5.449, 4.454, 4.111], [-0.689, 2.192, -1.134], [-0.243, -0.364, -0.409], [0.9, -0.926, 2.125], [0.411, 0.315, 1.346], [-1.195, 1.619, 0.58]]}

Bond to hydrogen, length, relaxed length, force on H away from its neighbour:
C1–H9 1.179 1.093 -2.471
C1–H10 1.075 1.093 0.370
C1–H11 1.185 1.085 -2.360
C3–H12 1.086 1.094 0.221
C3–H13 1.060 1.088 1.046
C5–H14 1.048 1.088 1.387
C5–H15 0.933 1.090 8.113
C6–H16 1.242 1.092 -2.484
C6–H17 1.095 1.092 -0.247
C7–H18 1.218 1.093 -2.370
C7–H19 1.121 1.089 -0.993
O8–H20 0.925 0.960 2.035